Computed geometry and vibrations (gas phase, Å, at the energy minimum)

CC(=O)O[C@@H]1C[C@@H]1c1cccs1, C9H10O2S

Frequencies (harmonic, cm-1): 28, 56, 78, 96, 126, 131, 212, 264, 340, 399, 430, 489, 510, 568, 603, 620, 663, 705, 723, 763, 818, 832, 858, 869, 909, 922, 958, 1000, 1049, 1059, 1071, 1073, 1084, 1099, 1124, 1174, 1198, 1243, 1258, 1274, 1355, 1393, 1407, 1417, 1479, 1480, 1487, 1494, 1577, 1806, 3062, 3140, 3151, 3165, 3182, 3202, 3213, 3226, 3247, 3254
Zero-point energy: 4.675 eV
Entropy at 298.15 K (vibrations below 60 cm^-1 counted as 60): 448.8 J/(mol K)
Rotational constants (GHz): 1.244, 0.698, 0.550

22
CC(=O)O[C@@H]1C[C@@H]1c1cccs1 C9H10O2S
H 0.794 0.516 3.388
H -0.659 -0.056 2.578
H 2.280 1.964 -2.012
O 1.286 0.649 0.894
C 1.126 -0.523 1.553
C 1.523 1.630 -1.321
H -3.140 -1.835 -0.302
C 0.370 -0.313 2.827
H -3.982 0.580 -0.899
C -2.969 0.218 -0.943
H 1.328 -0.333 -2.333
C 0.913 0.259 -1.529
C -1.098 -1.143 -0.809
H -0.527 -2.037 -0.610
H 2.828 0.059 -0.396
H 0.871 2.397 -0.930
C -2.504 -1.031 -0.638
H 0.390 -1.224 3.415
C 1.856 0.525 -0.386
O 1.536 -1.574 1.137
S -1.703 1.252 -1.443
C -0.518 0.020 -1.242

CC(=O)O[C@@H]1C[C@H]1c1cccs1, C9H10O2S

Frequencies (harmonic, cm-1): 31, 44, 58, 72, 88, 137, 192, 273, 336, 369, 410, 464, 501, 568, 607, 613, 645, 709, 717, 761, 829, 861, 864, 898, 918, 927, 965, 1019, 1030, 1058, 1068, 1073, 1099, 1100, 1111, 1171, 1206, 1242, 1261, 1278, 1337, 1384, 1409, 1429, 1480, 1481, 1488, 1501, 1582, 1805, 3067, 3142, 3152, 3154, 3183, 3201, 3208, 3223, 3250, 3254
Zero-point energy: 4.668 eV
Entropy at 298.15 K (vibrations below 60 cm^-1 counted as 60): 459.1 J/(mol K)
Rotational constants (GHz): 2.043, 0.428, 0.367

22
CC(=O)O[C@@H]1C[C@H]1c1cccs1 C9H10O2S
H 1.429 0.863 2.202
H -2.290 -2.716 3.711
O -0.687 0.917 -2.070
H 1.629 2.567 -3.352
H -3.634 -1.788 1.658
S -0.217 -1.850 2.765
C 0.763 -0.474 0.539
C 0.723 0.959 0.119
H 0.465 1.570 -4.262
C -0.399 -1.037 1.258
O 1.315 1.298 -1.116
C 0.470 1.226 -2.171
H 2.712 0.519 0.942
C -1.893 -2.183 2.864
H -2.029 -0.563 -0.058
H 1.264 -1.133 -0.158
H -0.157 1.537 0.359
C -1.710 -1.030 0.863
H 1.973 0.867 -3.630
C 1.175 1.583 -3.444
C -2.568 -1.689 1.785
C 1.664 0.556 1.194

CC(C)(C)C1CC1 (tert-butylcyclopropane), C7H14

Frequencies (harmonic, cm-1): 48, 203, 249, 262, 276, 293, 324, 365, 389, 479, 480, 685, 791, 836, 855, 935, 948, 948, 959, 967, 1026, 1048, 1059, 1075, 1112, 1149, 1202, 1228, 1246, 1261, 1314, 1398, 1398, 1409, 1432, 1470, 1488, 1492, 1492, 1510, 1517, 1522, 1526, 3022, 3024, 3035, 3097, 3100, 3102, 3104, 3108, 3115, 3131, 3148, 3152, 3229, 3242
Zero-point energy: 5.287 eV
Entropy at 298.15 K (vibrations below 60 cm^-1 counted as 60): 364.7 J/(mol K)
Rotational constants (GHz): 3.751, 2.030, 1.916

21
CC(C)(C)C1CC1 C7H14
H -0.855 2.224 -0.122
H 0.258 1.413 2.653
H -1.674 -1.262 -1.263
H 0.156 -2.642 -0.284
H -0.081 -1.896 1.302
C -1.409 -0.437 -0.601
C 0.091 -0.472 -0.323
H 1.922 -0.402 -1.487
H 1.512 -1.867 0.541
H 1.623 0.617 0.772
H -1.709 0.488 -1.093
H 0.614 0.588 -2.141
C 0.440 -1.800 0.349
C -0.257 1.171 1.736
H -1.993 -0.549 0.313
H -1.256 0.783 1.870
H 0.664 2.875 0.632
C 0.844 -0.358 -1.648
C -0.015 2.042 0.531
H 0.569 -1.171 -2.321
C 0.555 0.655 0.585

CC(C)(C)[C@@H]1C[C@H]1C#N, C8H13N

Frequencies (harmonic, cm-1): 38, 105, 149, 218, 251, 269, 278, 292, 314, 361, 384, 458, 481, 525, 547, 719, 810, 862, 921, 925, 950, 953, 962, 1019, 1022, 1058, 1079, 1091, 1120, 1164, 1227, 1243, 1261, 1309, 1340, 1402, 1405, 1425, 1442, 1488, 1491, 1492, 1503, 1512, 1519, 1527, 2289, 3026, 3029, 3037, 3104, 3106, 3107, 3108, 3112, 3114, 3147, 3158, 3199, 3251
Zero-point energy: 5.251 eV
Entropy at 298.15 K (vibrations below 60 cm^-1 counted as 60): 403.7 J/(mol K)
Rotational constants (GHz): 3.039, 0.964, 0.901

22
CC(C)(C)[C@@H]1C[C@H]1C#N C8H13N
C 1.521 -1.272 -0.161
H -1.788 0.734 -2.104
H -1.468 -1.052 1.155
H -0.964 1.421 1.491
H -0.443 2.413 0.127
H -1.246 -1.789 -0.440
H -2.543 -0.635 -0.168
C 2.465 -0.142 1.911
H 2.530 -1.303 -0.543
C -0.752 0.518 -1.841
C -1.055 1.557 0.412
C 1.321 -0.658 1.210
C -0.616 0.298 -0.334
N 3.391 0.285 2.460
H 0.574 -1.110 1.845
H -2.095 1.794 0.185
C -1.508 -0.868 0.081
C 0.854 0.058 -0.037
H 1.482 0.899 -0.309
H -0.437 -0.369 -2.391
H -0.137 1.357 -2.169
H 0.916 -2.139 -0.380

CC(C)(C)[C@@H]1C[C@@H]1CC#N, C9H15N

Frequencies (harmonic, cm-1): 62, 72, 130, 191, 239, 248, 264, 289, 318, 339, 361, 372, 375, 411, 485, 514, 588, 688, 806, 846, 867, 909, 944, 948, 956, 964, 1008, 1021, 1039, 1065, 1071, 1108, 1150, 1175, 1236, 1240, 1258, 1270, 1324, 1332, 1400, 1403, 1411, 1430, 1442, 1474, 1489, 1493, 1498, 1510, 1513, 1520, 1533, 2295, 3024, 3027, 3034, 3068, 3099, 3101, 3103, 3107, 3116, 3120, 3126, 3130, 3137, 3163, 3226
Zero-point energy: 6.043 eV
Entropy at 298.15 K (vibrations below 60 cm^-1 counted as 60): 425.0 J/(mol K)
Rotational constants (GHz): 1.867, 1.026, 0.813

25
CC(C)(C)[C@@H]1C[C@@H]1CC#N C9H15N
H -0.784 -2.786 -0.432
C -0.573 -1.996 -1.155
H -2.808 0.159 1.086
C 1.515 -1.349 0.048
H -0.463 0.714 -1.893
C 1.414 2.179 1.252
C -0.011 2.209 0.911
C 0.452 0.227 -1.552
H 2.131 -1.740 -0.763
C -0.735 0.962 1.365
H -0.101 2.355 -0.162
C -0.674 -0.383 0.685
H 2.069 -0.552 0.544
H -1.522 -1.655 -1.571
C -1.912 0.463 0.567
H 0.021 -2.426 -1.962
H -0.778 -1.190 1.402
H 0.908 -0.248 -2.421
N 2.536 2.126 1.525
H 1.151 0.983 -1.199
H -0.833 0.906 2.441
H -2.084 0.955 -0.381
H 1.357 -2.154 0.768
H -0.455 3.081 1.391
C 0.179 -0.839 -0.493

CC(C)(C)[C@@H]1C[C@H]1CC#N, C9H15N

Frequencies (harmonic, cm-1): 33, 60, 114, 154, 216, 229, 273, 280, 302, 319, 347, 363, 387, 405, 467, 496, 618, 706, 794, 845, 874, 921, 940, 948, 953, 960, 1007, 1036, 1053, 1060, 1076, 1100, 1128, 1161, 1236, 1247, 1259, 1260, 1309, 1332, 1371, 1400, 1403, 1426, 1446, 1481, 1488, 1491, 1492, 1509, 1512, 1519, 1527, 2298, 3023, 3026, 3035, 3052, 3094, 3100, 3101, 3104, 3106, 3109, 3113, 3126, 3144, 3175, 3233
Zero-point energy: 6.024 eV
Entropy at 298.15 K (vibrations below 60 cm^-1 counted as 60): 432.7 J/(mol K)
Rotational constants (GHz): 2.376, 0.757, 0.731

25
CC(C)(C)[C@@H]1C[C@H]1CC#N C9H15N
H -0.847 0.174 -2.582
H -1.200 0.751 0.439
H -0.954 -2.874 -0.390
N -1.357 3.031 2.368
H -2.222 -0.303 -1.584
C -0.861 -1.934 0.155
C 0.919 0.808 0.953
H -1.849 -1.658 0.526
H -0.211 -2.102 1.015
H 0.511 0.609 3.059
H 1.365 1.497 -1.106
C -1.233 -0.609 -1.929
H 0.250 2.602 -0.180
C 1.068 -1.283 -1.273
H 1.766 -1.505 -0.465
C 0.691 1.400 2.329
C -0.229 0.450 0.059
C -0.451 2.313 2.367
H -1.345 -1.521 -2.516
C 0.663 1.610 -0.295
H 1.518 -0.532 -1.923
H 0.948 -2.194 -1.859
C -0.293 -0.838 -0.746
H 1.780 0.154 0.922
H 1.572 1.953 2.657